Conformers (computed, gas phase, atoms numbered as in the SMILES, hydrogens last, from a machine-learned potential, ±0.4 kJ/mol):

COCCOCC(=O)Nc1ncno1

conformer,shape,ΔE (kJ/mol)
1,C1-O2-C3-C4 -176°; O2-C3-C4-O5 66°; C3-C4-O5-C6 -149°; C4-O5-C6-C7 85°; O5-C6-C7-O8 -175°; hydrogen bond N9-H···O2 1.91 Å,0.0
2,C1-O2-C3-C4 -179°; O2-C3-C4-O5 60°; C3-C4-O5-C6 74°; C4-O5-C6-C7 -105°; O5-C6-C7-O8 -177°; hydrogen bond N9-H···O2 2.07 Å,5.7
3,C1-O2-C3-C4 -171°; O2-C3-C4-O5 75°; C3-C4-O5-C6 -68°; C4-O5-C6-C7 92°; O5-C6-C7-O8 9°,18.5
4,C1-O2-C3-C4 177°; O2-C3-C4-O5 -68°; C3-C4-O5-C6 175°; C4-O5-C6-C7 -170°; O5-C6-C7-O8 -170°,18.7
5,C1-O2-C3-C4 180°; O2-C3-C4-O5 72°; C3-C4-O5-C6 -79°; C4-O5-C6-C7 -165°; O5-C6-C7-O8 -175°; hydrogen bond N9-H···O5 2.03 Å,18.8

O=CNC(=S)Nc1ccc(C(F)(F)F)cc1

conformer,shape,ΔE (kJ/mol)
1,O1-C2-N3-C4 0°; C2-N3-C4-S5 -180°; N3-C4-N6-C7 -180°; C4-N6-C7-C8 179°; C9-C10-C11-F12 90°; hydrogen bond N6-H···O1 1.80 Å,0.0
2,O1-C2-N3-C4 178°; C2-N3-C4-S5 -6°; N3-C4-N6-C7 -8°; C4-N6-C7-C8 -47°; C9-C10-C11-F12 -21°,21.5
3,O1-C2-N3-C4 -177°; C2-N3-C4-S5 6°; N3-C4-N6-C7 8°; C4-N6-C7-C8 47°; C9-C10-C11-F12 81°,21.6
4,O1-C2-N3-C4 179°; C2-N3-C4-S5 -4°; N3-C4-N6-C7 -180°; C4-N6-C7-C8 -49°; C9-C10-C11-F12 36°,29.9

COC/C=C\OCO

conformer,shape,ΔE (kJ/mol)
1,C1-O2-C3-C4 -71°; O2-C3-C4-C5 113°; C4-C5-O6-C7 -174°; C5-O6-C7-O8 68°; O6-C7-O8-H18 64°,0.0
2,C1-O2-C3-C4 177°; O2-C3-C4-C5 133°; C4-C5-O6-C7 -171°; C5-O6-C7-O8 67°; O6-C7-O8-H18 63°,1.8
3,C1-O2-C3-C4 179°; O2-C3-C4-C5 132°; C4-C5-O6-C7 -174°; C5-O6-C7-O8 -69°; O6-C7-O8-H18 -64°,2.0
4,C1-O2-C3-C4 -63°; O2-C3-C4-C5 -74°; C4-C5-O6-C7 9°; C5-O6-C7-O8 70°; O6-C7-O8-H18 -86°; hydrogen bond O8-H···O2 1.78 Å,3.1
5,C1-O2-C3-C4 180°; O2-C3-C4-C5 -80°; C4-C5-O6-C7 26°; C5-O6-C7-O8 61°; O6-C7-O8-H18 -86°; hydrogen bond O8-H···O2 1.85 Å,3.3

C#CC[C@@H](O)[Si](C)(C)C

conformer,shape,ΔE (kJ/mol)
1,C2-C3-C4-O5 57°; C3-C4-O5-H14 -54°; C3-C4-Si6-C7 -59°,0.0
2,C2-C3-C4-O5 -64°; C3-C4-O5-H14 63°; C3-C4-Si6-C7 39°,5.1
3,C2-C3-C4-O5 169°; C3-C4-O5-H14 -64°; C3-C4-Si6-C7 60°,8.6
4,C2-C3-C4-O5 -65°; C3-C4-O5-H14 -60°; C3-C4-Si6-C7 40°,10.5
5,C2-C3-C4-O5 67°; C3-C4-O5-H14 -166°; C3-C4-Si6-C7 -52°,13.9

CP(C)/C(=N/O)NS(=O)(=O)COc1cc(F)sn1

conformer,shape,ΔE (kJ/mol)
1,C1-P2-C4-N5 99°; C4-N5-O6-H25 180°; P2-C4-N7-S8 -11°; C4-N7-S8-O9 47°; N7-S8-C11-O12 -63°,0.0
2,C1-P2-C4-N5 106°; C4-N5-O6-H25 -179°; P2-C4-N7-S8 -19°; C4-N7-S8-O9 38°; N7-S8-C11-O12 63°,3.1
3,C1-P2-C4-N5 8°; C4-N5-O6-H25 179°; P2-C4-N7-S8 -7°; C4-N7-S8-O9 -35°; N7-S8-C11-O12 174°,15.9

CO[C@@H]1C[C@@]1(C(N)=O)C(C)(C)C

conformer,shape,ΔE (kJ/mol)
1,C1-O2-C3-C4 -81°; C4-C5-C6-N7 -113°; C5-C6-N7-H19 28°; C4-C5-C9-C10 173°; hydrogen bond N7-H···O2 2.05 Å,0.0
2,C1-O2-C3-C4 161°; C4-C5-C6-N7 38°; C5-C6-N7-H19 0°; C4-C5-C9-C10 -101°,0.7
3,C1-O2-C3-C4 -80°; C4-C5-C6-N7 -130°; C5-C6-N7-H19 30°; C4-C5-C9-C10 144°,1.8
4,C1-O2-C3-C4 -81°; C4-C5-C6-N7 -124°; C5-C6-N7-H19 172°; C4-C5-C9-C10 -87°; hydrogen bond N7-H···O2 2.21 Å,2.1